Tautomers (computed, gas phase, 298.15 K, ±0.02 eV)

tautomer A: tautomer B | ΔH (A to B) (eV) | ΔG (A to B) (eV)
C=C(O)c1cc(C(C)(C)C)ccn1: CC(=O)c1cc(C(C)(C)C)ccn1 | -0.360 | -0.395
C=C(O)c1cc(C)ccn1: CC(=O)c1cc(C)ccn1 | -0.355 | -0.390